Bond lengths and angles of O=C[C@@H]1C=CCC[C@@H]1C1CCC1 (calculated, gas phase, atoms numbered as in the SMILES, hydrogens last)

bond: length (Å)
O1=C2: 1.207
C2-C3: 1.513
C3-C4: 1.506
C4=C5: 1.335
C5-C6: 1.500
C6-C7: 1.524
C7-C8: 1.526
C8-C9: 1.514
C9-C10: 1.546
C10-C11: 1.544
C11-C12: 1.545
C8-C3: 1.538
C12-C9: 1.546
C2-H13: 1.106
C3-H14: 1.092
C4-H15: 1.083
C5-H16: 1.083
C6-H17: 1.091
C6-H18: 1.094
C7-H19: 1.091
C7-H20: 1.093
C8-H21: 1.097
C9-H22: 1.095
C10-H23: 1.087
C10-H24: 1.091
C11-H25: 1.087
C11-H26: 1.089
C12-H27: 1.092
C12-H28: 1.088

angle: value (degrees)
O1-C2-C3: 124.2
C2-C3-C4: 108.2
C2-C3-C8: 111.8
C4-C3-C8: 111.5
C3-C4-C5: 123.5
C4-C5-C6: 123.7
C5-C6-C7: 111.9
C6-C7-C8: 111.2
C7-C8-C9: 112.2
C7-C8-C3: 111.1
C9-C8-C3: 111.6
C8-C9-C10: 119.0
C8-C9-C12: 118.9
C10-C9-C12: 88.2